Effects of one substituent (computed, isolated molecules, 298.15 K, ±0.6 kcal/mol)

**Bond dissociation enthalpy**

| substituent | molecule | product | bond dissociation enthalpy (kcal/mol) |
| --- | --- | --- | --- |
| vinyl | C=Cc1cccc(C(=O)OCCl)c1 | C=Cc1cc[c]c(C(=O)OCCl)c1 + [H] | 115.2 |
| carboxy | O=C(O)c1cccc(C(=O)OCCl)c1 | O=C(OCCl)c1[c]ccc(C(=O)O)c1 + [H] | 113.8 |
| ethynyl | C#Cc1cccc(C(=O)OCCl)c1 | C#Cc1cc[c]c(C(=O)OCCl)c1 + [H] | 114.1 |
| fluoro | O=C(OCCl)c1cccc(F)c1 | O=C(OCCl)c1[c]ccc(F)c1 + [H] | 114.8 |
| isopropyl | CC(C)c1cccc(C(=O)OCCl)c1 | CC(C)c1cc[c]c(C(=O)OCCl)c1 + [H] | 114.0 |
| methoxycarbonyl | COC(=O)c1cccc(C(=O)OCCl)c1 | COC(=O)c1cc[c]c(C(=O)OCCl)c1 + [H] | 114.0 |
| carbamoyl | NC(=O)c1cccc(C(=O)OCCl)c1 | NC(=O)c1cc[c]c(C(=O)OCCl)c1 + [H] | 114.1 |
| benzyl | O=C(OCCl)c1cccc(Cc2ccccc2)c1 | O=C(OCCl)c1[c]ccc(Cc2ccccc2)c1 + [H] | 114.0 |
| methoxy | COc1cccc(C(=O)OCCl)c1 | COc1cc[c]c(C(=O)OCCl)c1 + [H] | 114.7 |
| methylsulfonyl | CS(=O)(=O)c1cccc(C(=O)OCCl)c1 | CS(=O)(=O)c1cc[c]c(C(=O)OCCl)c1 + [H] | 114.8 |
| tert-butyl | CC(C)(C)c1cccc(C(=O)OCCl)c1 | CC(C)(C)c1cc[c]c(C(=O)OCCl)c1 + [H] | 114.1 |
| aminomethyl | NCc1cccc(C(=O)OCCl)c1 | NCc1cc[c]c(C(=O)OCCl)c1 + [H] | 114.1 |

| substituent | molecule | product | bond dissociation enthalpy (kcal/mol) |
| --- | --- | --- | --- |
| phenyl | O=[N+]([O-])c1cccc(NCc2ccccc2)c1 | [NH]c1cccc([N+](=O)[O-])c1 + [CH2]c1ccccc1 | 63.5 |
| methylsulfonyl | CS(=O)(=O)CNc1cccc([N+](=O)[O-])c1 | [CH2]S(C)(=O)=O + [NH]c1cccc([N+](=O)[O-])c1 | 77.6 |
| hydroxy | O=[N+]([O-])c1cccc(NCO)c1 | [NH]c1cccc([N+](=O)[O-])c1 + [CH2]O | 76.6 |
| acetyl | CC(=O)CNc1cccc([N+](=O)[O-])c1 | [CH2]C(C)=O + [NH]c1cccc([N+](=O)[O-])c1 | 71.4 |
| formyl | O=CCNc1cccc([N+](=O)[O-])c1 | [CH2]C=O + [NH]c1cccc([N+](=O)[O-])c1 | 69.2 |
| carbamoyl | NC(=O)CNc1cccc([N+](=O)[O-])c1 | [CH2]C(N)=O + [NH]c1cccc([N+](=O)[O-])c1 | 73.2 |
| methoxy | COCNc1cccc([N+](=O)[O-])c1 | [CH2]OC + [NH]c1cccc([N+](=O)[O-])c1 | 76.4 |
| ethyl | CCCNc1cccc([N+](=O)[O-])c1 | [CH2]CC + [NH]c1cccc([N+](=O)[O-])c1 | 75.9 |
| tert-butyl | CC(C)(C)CNc1cccc([N+](=O)[O-])c1 | [CH2]C(C)(C)C + [NH]c1cccc([N+](=O)[O-])c1 | 76.2 |
| hydroxymethyl | O=[N+]([O-])c1cccc(NCCO)c1 | [NH]c1cccc([N+](=O)[O-])c1 + [CH2]CO | 77.2 |
| vinyl | C=CCNc1cccc([N+](=O)[O-])c1 | [CH2]C=C + [NH]c1cccc([N+](=O)[O-])c1 | 60.9 |
| cyclopropyl | O=[N+]([O-])c1cccc(NCC2CC2)c1 | [NH]c1cccc([N+](=O)[O-])c1 + [CH2]C1CC1 | 73.7 |

**Exchange of chlorine for hydroxyl with O**

| substituent | molecule | product | reaction enthalpy (kcal/mol) |
| --- | --- | --- | --- |
| trifluoromethoxy | CP(C)C(Cl)COC(F)(F)F | CP(C)C(O)COC(F)(F)F + Cl | 4.3 |
| methyl | CCC(Cl)P(C)C | CCC(O)P(C)C + Cl | 7.8 |
| propargyl | C#CCCC(Cl)P(C)C | C#CCCC(O)P(C)C + Cl | 7.2 |
| H | CC(Cl)P(C)C | CC(O)P(C)C + Cl | 7.1 |
| amino | CP(C)C(Cl)CN | CP(C)C(O)CN + Cl | 5.3 |
| methylsulfonyl | CP(C)C(Cl)CS(C)(=O)=O | CP(C)C(O)CS(C)(=O)=O + Cl | 3.2 |
| ethynyl | C#CCC(Cl)P(C)C | C#CCC(O)P(C)C + Cl | 5.6 |